Enthalpies of isomers of C10H18N4O7S (calculated, isolated molecules, 298.15 K, from a machine-learned potential, ±0.014 eV)

isomer,ΔH relative to the lowest isomer listed (eV)
CN(/C(=C/[N+](=O)[O-])[C@H]1COCN1CO)[C@@H](/C=N/O)S(C)(=O)=O,0.000
CN(/C(=C/[N+](=O)[O-])[C@H]1COCN1CO)[C@@H](/C=N\O)S(C)(=O)=O,0.029
CN(/C(=C/[N+](=O)[O-])[C@H]1COCN1CO)[C@H](/C=N/O)S(C)(=O)=O,0.045
CN(/C(=C/[N+](=O)[O-])[C@H]1COCN1CO)[C@H](/C=N\O)S(C)(=O)=O,0.371